# Reaction energies, computed (gas phase, 298.15 K, ±0.7 kcal/mol)

reaction: type; reaction enthalpy (kcal/mol); ΔG (kcal/mol)
[N-]=[N+]=CCBr + chlorine, ClCl ⇌ [N-]=[N+]=CC(Cl)Br + hydrogen chloride, Cl: chlorination of a saturated carbon; -24.0; -23.4
[N-]=[N+]=CCBr + methane, C ⇌ bromomethane, CBr + CC=[N+]=[N-]: exchange of groups with methane; 4.8; 3.1
[N-]=[N+]=CCBr + methane, C ⇌ diazomethane, C=[N+]=[N-] + bromoethane, CCBr: exchange of groups with methane; 3.0; 1.9
[N-]=[N+]=CCBr + water, O ⇌ OCCBr + nitrogen, N#N: exchange of diazo nitrogen for water; -57.9; -56.7
[N-]=[N+]=CCBr + ammonia, N ⇌ [N-]=[N+]=CCN + hydrogen bromide, Br: exchange of bromine for amino; 5.8; 6.2
[N-]=[N+]=CCBr + hydrogen chloride, Cl ⇌ [N-]=[N+]=CCCl + hydrogen bromide, Br: exchange of bromine for chlorine; 2.8; 2.8
CSCNC(=O)NCC(N)=O + chlorine, ClCl ⇌ CSCNC(=O)NC(Cl)C(N)=O + hydrogen chloride, Cl: chlorination of a saturated carbon; -29.3; -29.0
CSCNC(=O)NCC(N)=O + water, O ⇌ CSCNC(=O)O + NCC(N)=O: hydrolysis of the C(=O)-N bond; 3.9; 1.7
CSCNC(=O)NCC(N)=O + methane, C ⇌ acetamide, CC(N)=O + CNC(=O)NCSC: exchange of groups with methane; 6.0; 1.5
CSCNC(=O)NCC(N)=O + chlorine, ClCl ⇌ CSC(Cl)NC(=O)NCC(N)=O + hydrogen chloride, Cl: chlorination of a saturated carbon; -28.0; -27.5
CSCNC(=O)NCC(N)=O + water, O ⇌ CSCNC(=O)NCC(=O)O + ammonia, N: hydrolysis of the C(=O)-N bond; 2.3; 2.1
CSCNC(=O)NCC(N)=O + hydrogen peroxide, OO ⇌ CS(=O)CNC(=O)NCC(N)=O + water, O: oxidation of the sulfur atom with hydrogen peroxide; -52.4; -50.1
CSCNC(=O)NCC(N)=O + methane, C ⇌ CCNC(=O)NCSC + formamide, NC=O: exchange of groups with methane; 9.7; 6.7
CSCCCC(=O)N=[N+]=[N-] + chlorine, ClCl ⇌ CSCC(Cl)CC(=O)N=[N+]=[N-] + hydrogen chloride, Cl: chlorination of a saturated carbon; -29.5; -29.7
CSCCCC(=O)N=[N+]=[N-] + methane, C ⇌ CCCCSC + [N-]=[N+]=NC=O: exchange of groups with methane; 12.0; 8.4
CSCCCC(=O)N=[N+]=[N-] + methane, C ⇌ CCCC(=O)N=[N+]=[N-] + dimethyl sulfide, CSC: exchange of groups with methane; 4.4; 1.5
CSCCCC(=O)N=[N+]=[N-] + acetylene, C#C ⇌ CSCCCC(=O)n1ccnn1: addition of acetylene to the azide; -60.5; -47.7
CSCCCC(=O)N=[N+]=[N-] + hydrogen peroxide, OO ⇌ CS(=O)CCCC(=O)N=[N+]=[N-] + water, O: oxidation of the sulfur atom with hydrogen peroxide; -52.0; -51.1
CSCCCC(=O)N=[N+]=[N-] + hydrogen, [H][H] ⇌ CSCCCC(N)=O + nitrogen, N#N: reduction of the azide with hydrogen; -82.8; -84.9
CSCCCC(=O)N=[N+]=[N-] + chlorine, ClCl ⇌ [N-]=[N+]=NC(=O)CCCSCCl + hydrogen chloride, Cl: chlorination of a saturated carbon; -27.0; -26.6
CSCCCC(=O)N=[N+]=[N-] ⇌ CSCCCN=C=O + nitrogen, N#N: rearrangement of the acyl azide to the isocyanate; -53.4; -64.9
CC1(c2ccccc2)OCCO1 + chlorine, ClCl ⇌ ClCC1(c2ccccc2)OCCO1 + hydrogen chloride, Cl: chlorination of a saturated carbon; -26.4; -25.8
CC1(c2ccccc2)OCCO1 + chlorine, ClCl ⇌ CC1(c2ccccc2Cl)OCCO1 + hydrogen chloride, Cl: chlorination of the aromatic ring; -26.1; -25.2
CC1(c2ccccc2)OCCO1 + nitric acid, O[N+](=O)[O-] ⇌ CC1(c2ccccc2[N+](=O)[O-])OCCO1 + water, O: nitration of the aromatic ring with nitric acid; -26.1; -24.5
CC1(c2ccccc2)OCCO1 + nitric acid, O[N+](=O)[O-] ⇌ CC1(c2cccc([N+](=O)[O-])c2)OCCO1 + water, O: nitration of the aromatic ring with nitric acid; -30.6; -29.2
CC1(c2ccccc2)OCCO1 + chlorine, ClCl ⇌ CC1(c2ccccc2)OCC(Cl)O1 + hydrogen chloride, Cl: chlorination of a saturated carbon; -32.6; -31.6
CC1(c2ccccc2)OCCO1 + chlorine, ClCl ⇌ CC1(c2cccc(Cl)c2)OCCO1 + hydrogen chloride, Cl: chlorination of the aromatic ring; -29.6; -29.0